Computed geometry (gas phase, Å, at the energy minimum)

COCS(=O)(=O)NCCN, C4H12N2O3S:

Rotational constants (GHz): 1.370, 1.071, 0.728

22
COCS(=O)(=O)NCCN
C -1.1176 0.7223 -0.8501
C 0.3660 -0.0835 2.1643
H 2.1705 0.8832 2.2070
H -1.4869 1.0232 0.1277
C 0.5020 1.4404 -2.4154
H -1.1357 -1.6296 1.8734
H 0.9764 -1.4362 -0.1862
H -1.8318 1.0223 -1.6213
S -1.1009 -1.0772 -0.8665
H -0.3960 0.6805 1.9818
H 0.5181 -2.2181 2.0524
H 1.5304 0.7596 0.7196
H 0.5513 0.4839 -2.9317
N 0.0396 -1.5538 0.1722
C -0.0964 -1.4301 1.6200
O -0.6496 -1.4746 -2.1628
H 0.4662 -0.1759 3.2456
H 1.4742 1.9225 -2.4236
N 1.6656 0.2628 1.5917
H -0.2276 2.0861 -2.9075
O -2.3699 -1.4755 -0.3481
O 0.1521 1.2678 -1.0425

COCS(=O)(=O)NCCl, C3H8ClNO3S:

Rotational constants (GHz): 1.802, 0.781, 0.648

17
COCS(=O)(=O)NCCl
C -2.1629 -0.5288 -0.1389
S 0.4107 -1.0855 -0.6118
H -1.7491 -0.1223 0.7750
H -1.3596 -1.1660 -1.9621
H 2.2824 1.6806 1.4131
O 0.6458 1.4323 0.1663
H -2.9153 0.1342 -0.5494
H 1.0871 0.4772 1.9648
H 2.2807 0.3156 -0.4743
C 1.2194 1.4383 1.4717
O 0.9765 -1.9003 -1.6368
H 1.1161 0.8531 -1.7205
H 0.7033 2.2148 2.0264
O 0.3814 -1.4833 0.7589
N -1.1170 -0.7261 -1.0869
C 1.2271 0.5099 -0.6943
Cl -3.0267 -2.0436 0.2990

COCS(=O)(=O)NCO, C3H9NO4S:

Rotational constants (GHz): 1.851, 1.187, 0.919

18
COCS(=O)(=O)NCO
H -2.8411 0.1889 -0.9778
C 1.5787 -1.8821 -0.1025
H -1.2057 -0.4409 -1.2552
C -1.7896 0.4519 -1.0384
O -1.6689 1.4161 -2.0447
H 2.4633 -2.0308 0.5201
H 0.0543 -0.3732 2.3376
H 1.3054 -2.8223 -0.5699
H 1.7876 -1.1335 -0.8644
H -0.7277 1.5858 -2.1551
C 0.6816 -0.3506 1.4494
O 0.9033 1.1197 -0.6973
O 0.3451 2.2267 1.4719
O 0.4680 -1.5029 0.7056
S 0.2119 1.1353 0.5618
H -1.9120 1.6968 0.6489
H 1.7286 -0.2035 1.7300
N -1.3828 0.9186 0.2801